**Geometry and vibrations, calculated (gas phase, Å, at the energy minimum)**

**C[C@@H](/C=N/O)c1cccnn1, C7H9N3O**

Vibrational wavenumbers, cm⁻¹: 33, 57, 116, 183, 207, 240, 274, 303, 351, 374, 408, 428, 565, 624, 637, 683, 772, 800, 831, 926, 953, 964, 974, 1014, 1019, 1041, 1065, 1094, 1116, 1155, 1177, 1194, 1277, 1284, 1312, 1361, 1414, 1431, 1441, 1469, 1501, 1504, 1600, 1628, 1700, 3051, 3062, 3116, 3131, 3139, 3188, 3196, 3213, 3840
Zero-point energy: 99.3 kcal/mol
Entropy at 298.15 K (vibrations below 60 cm^-1 counted as 60): 418.6 J/(mol K)
Rotational constants (GHz): 2.372, 0.629, 0.568

20
C[C@@H](/C=N/O)c1cccnn1
H -1.1677 -3.1867 0.8659
C 0.7684 1.4424 0.8437
H -0.2625 3.0452 3.1081
H 0.2594 -4.2513 -0.9061
C 0.3625 -0.5400 -0.5563
O 0.4240 2.4747 2.7556
H -1.0569 -0.6697 1.0636
H 1.3206 1.2093 -1.1770
C 0.2505 -3.1804 -0.7603
N 1.0435 -2.4969 -1.5765
C -0.7956 1.5953 -1.1359
H -1.6733 1.3362 -0.5463
N 1.0995 -1.1675 -1.4712
H 1.7010 1.1386 1.3150
C 0.4637 0.9677 -0.5452
H -0.9375 1.2358 -2.1534
H -0.7127 2.6796 -1.1493
C -0.4834 -1.2178 0.3286
C -0.5421 -2.5863 0.2220
N -0.0612 2.1717 1.4749

**C/C(=C/[C@@]1(C(N)=O)[C@@H]2CCCN[C@@H]21)[C@@H]1CCS1, C13H20N2OS**

Vibrational wavenumbers, cm⁻¹: 27, 41, 58, 74, 89, 103, 124, 142, 175, 198, 207, 227, 292, 301, 308, 345, 358, 417, 465, 477, 484, 513, 562, 588, 604, 632, 655, 690, 694, 723, 746, 758, 781, 803, 827, 852, 870, 878, 888, 904, 959, 986, 989, 996, 1027, 1032, 1043, 1061, 1066, 1105, 1108, 1121, 1150, 1151, 1166, 1178, 1200, 1225, 1234, 1239, 1254, 1261, 1276, 1304, 1312, 1334, 1346, 1379, 1382, 1388, 1395, 1401, 1414, 1457, 1479, 1488, 1492, 1494, 1501, 1503, 1511, 1516, 1628, 1695, 1753, 2970, 3032, 3036, 3058, 3072, 3077, 3084, 3088, 3094, 3107, 3121, 3129, 3137, 3141, 3147, 3147, 3149, 3457, 3555, 3654
Zero-point energy: 200.3 kcal/mol
Entropy at 298.15 K (vibrations below 60 cm^-1 counted as 60): 549.5 J/(mol K)
Rotational constants (GHz): 0.757, 0.284, 0.255

37
C/C(=C/[C@@]1(C(N)=O)[C@@H]2CCCN[C@@H]21)[C@@H]1CCS1
H 1.8202 -3.2551 1.5380
C 1.4633 0.7613 -1.2225
H 0.0738 0.6348 1.4360
H -0.6645 0.1221 5.1496
H -1.5879 -0.5608 -0.0417
C -0.2430 -0.4859 4.3549
N -1.5625 1.3465 -1.0113
H -0.6814 -1.8377 -1.9337
H 2.1899 -2.1672 2.8753
H 1.8483 2.7277 -1.0383
H 0.4406 -0.3089 -3.8343
N 1.2224 2.0053 -0.7240
C -1.0547 0.0057 -0.7955
C 1.4077 -2.4840 2.1846
C -0.5008 -0.7704 -1.9608
O 2.4715 0.4656 -1.8366
S -1.3680 -0.7077 2.9227
C -2.0457 1.5745 -2.3775
C 0.2220 -0.2089 2.1001
H -2.8935 0.9212 -2.6240
H 0.6030 -2.9245 2.7762
C -0.5244 -0.1641 -3.3473
H 0.7601 1.2804 3.5807
H -1.2281 1.5981 -4.3642
C -0.9159 1.3158 -3.3589
H 1.8363 -0.1172 3.6423
H 0.2458 2.2371 -0.5827
C 0.9846 -1.3364 0.0348
H 0.0748 -1.4461 4.7544
H -2.3045 1.5186 -0.3487
C 0.8870 -1.3346 1.3723
H 1.5020 -2.1569 -0.4509
H -2.3859 2.6073 -2.4428
H -0.0663 1.9467 -3.0973
H -1.2669 -0.7150 -3.9284
C 0.4318 -0.2866 -0.8717
C 0.8090 0.1994 3.4712

**CC(=O)Nc1ccccc1OC(=O)c1cnsc1[N+](=O)[O-], C12H9N3O5S**

Vibrational wavenumbers, cm⁻¹: 9, 23, 40, 46, 57, 69, 73, 87, 129, 143, 166, 183, 208, 228, 261, 296, 323, 352, 385, 405, 465, 474, 491, 536, 548, 562, 579, 586, 631, 653, 670, 712, 731, 746, 761, 778, 801, 809, 847, 850, 860, 889, 928, 960, 973, 1001, 1003, 1022, 1060, 1060, 1120, 1134, 1175, 1177, 1205, 1261, 1263, 1280, 1319, 1344, 1376, 1385, 1407, 1424, 1477, 1488, 1498, 1519, 1576, 1586, 1597, 1644, 1664, 1766, 1804, 3056, 3133, 3171, 3194, 3203, 3217, 3223, 3259, 3614
Zero-point energy: 130.1 kcal/mol
Entropy at 298.15 K (vibrations below 60 cm^-1 counted as 60): 599.4 J/(mol K)
Rotational constants (GHz): 0.477, 0.194, 0.150

30
CC(=O)Nc1ccccc1OC(=O)c1cnsc1[N+](=O)[O-]
C 0.2696 -2.8889 1.7656
H -2.3721 -1.5399 -2.1544
N -0.1709 -3.2110 0.4274
C 2.2115 3.0462 -0.3467
C 1.3133 3.4135 -1.3413
C -1.9613 0.5897 -2.2519
H 0.9947 -1.0739 4.4128
O -2.1516 1.5977 -2.9017
H -0.8476 -0.4601 -0.9110
N 0.8538 -3.1273 4.1257
H 2.7299 1.5002 1.0702
C 0.4617 -1.6639 2.3541
C 0.7916 -1.8754 3.7182
C 2.0564 1.8214 0.2890
O -0.8711 -2.3974 -0.1579
H -3.6385 -0.4893 -1.5140
C 1.0110 1.0008 -0.0821
O 0.1525 -4.3079 0.0007
H -0.4276 2.8671 -2.4856
O 0.1438 0.6690 2.4419
C -2.8929 -0.5964 -2.3016
S 0.5196 -4.1420 2.8882
C 0.4436 -0.2894 1.7895
H -3.4012 -0.5929 -3.2599
H 1.4245 4.3645 -1.8417
C 0.0993 1.3450 -1.0810
N -0.9080 0.4263 -1.3845
O 0.8778 -0.2674 0.5126
H 3.0219 3.7018 -0.0655
C 0.2662 2.5798 -1.7150